Geometry of C[Si](C)(C)c1cnnnc1C(/N=N/c1cccnn1)=N\O, C11H14N8OSi (calculated, gas phase, Å, at the energy minimum)

Rotational constants (GHz): 0.420, 0.190, 0.178

35
C[Si](C)(C)c1cnnnc1C(/N=N/c1cccnn1)=N\O
C 2.1899 -0.8519 2.5009
Si 1.8445 0.3779 1.1445
C 3.1558 1.7025 1.1152
C 1.7690 -0.4759 -0.5094
C 0.2033 1.2452 1.5326
C 0.1638 2.5773 1.9316
N -0.9561 3.2370 2.2452
N -2.1167 2.6147 2.1739
N -2.1895 1.3511 1.7927
C -1.0711 0.6850 1.4858
C -1.3336 -0.7205 1.0719
N -1.5569 -1.0620 -0.2784
N -1.3996 -0.0781 -1.0399
C -1.6111 -0.4120 -2.4085
C -2.3834 -1.5003 -2.8209
C -2.5011 -1.6749 -4.1784
C -1.8350 -0.7654 -5.0011
N -1.1093 0.2519 -4.5448
N -1.0082 0.4376 -3.2312
N -1.4216 -1.7272 1.8631
O -1.1935 -1.3526 3.1710
H 3.1405 -1.3555 2.3159
H 1.4097 -1.6107 2.5558
H 2.2496 -0.3623 3.4734
H 3.2708 2.1917 2.0832
H 2.9392 2.4673 0.3684
H 4.1169 1.2542 0.8585
H 1.1414 -1.3670 -0.4827
H 1.3916 0.1842 -1.2914
H 2.7764 -0.7921 -0.7878
H 1.0633 3.1730 2.0122
H -2.8499 -2.1463 -2.0935
H -3.0824 -2.4799 -4.6030
H -1.8818 -0.8420 -6.0781
H -1.3249 -2.1736 3.6531